## Calculated proton affinities of CC(N)CC(C)c1ccnc(S)c1 (gas phase, 298.15 K, machine-learned potential, ±2 kJ/mol)

ion formed: atom, proton affinity (kJ/mol)
CC(N)CC(C)c1cc[nH+]c(S)c1: N, 956
CC([NH3+])CC(C)c1ccnc(S)c1: N, 945
CC(N)CC(C)c1ccnc([SH2+])c1: S, 811